## Enthalpies of isomers of C11H17BN2O7S2 (computed, gas phase, 298.15 K, machine-learned potential, ±1.4 kJ/mol)

| isomer | relative enthalpy (kJ/mol) |
| --- | --- |
| C[C@@H](B(O)O)c1c(S(=O)(=O)N[C@H]2CCCOCO2)nsc1C=O | 0 |
| C[C@@H](B(O)O)c1c(S(=O)(=O)N[C@@H]2CCCOCO2)nsc1C=O | 10 |